Calculated electron affinities of radicals (gas phase, 298.15 K, ±2 kJ/mol)

| radical | anion | electron affinity (kJ/mol) |
| --- | --- | --- |
| COC(=O)[C]1CN(C(C)=O)CCO1 | COC(=O)[C-]1CN(C(C)=O)CCO1 | 170 |
| [CH2]C(=O)N1CCOC(C(=O)OC)C1 | [CH2-]C(=O)N1CCOC(C(=O)OC)C1 | 184 |
| NC(=O)[CH]C#CC1CO1 | NC(=O)[CH-]C#CC1CO1 | 206 |
| CNC1CCCCC1[S] | CNC1CCCCC1[S-] | 224 |
| [NH]C(=O)CC#CC1CO1 | [NH-]C(=O)CC#CC1CO1 | 303 |
| [O]c1c(Cl)nnnc1Cl | [O-]c1c(Cl)nnnc1Cl | 402 |